**Reaction thermochemistry, computed (isolated molecules, 298.15 K, from a machine-learned potential, ±0.6 kcal/mol)**

| reaction | type | heat of reaction (kcal/mol) | ΔG (kcal/mol) |
| --- | --- | --- | --- |
| N#Cc1ccncn1 + water, O -> NC(=O)c1ccncn1 | addition of water to the C≡N bond | -25.8 | -14.4 |
| C#CCOCOC(C)=O + methane, C -> C#CCOCOC=O + ethane, CC | exchange of groups with methane | 10.3 | 9.5 |
| C#CCOCOC(C)=O + hydrogen, [H][H] -> C=CCOCOC(C)=O | hydrogenation of the C#C bond to C=C | -42.0 | -33.8 |
| FC(F)(F)c1ccon1 + nitric acid, O[N+](=O)[O-] -> O=[N+]([O-])c1cc(C(F)(F)F)no1 + water, O | nitration of the aromatic ring with nitric acid | -18.3 | -17.1 |
| FC(F)(F)c1ccon1 + chlorine, ClCl -> FC(F)(F)c1cc(Cl)on1 + hydrogen chloride, Cl | chlorination of the aromatic ring | -25.0 | -24.5 |
| O=[N+]([O-])CCC[N+](=O)[O-] + methane, C -> CCC[N+](=O)[O-] + nitromethane, C[N+](=O)[O-] | exchange of groups with methane | 1.5 | -1.0 |
| O=[N+]([O-])CCC[N+](=O)[O-] + 3 hydrogen, [H][H] -> NCCC[N+](=O)[O-] + 2 water, O | reduction of the nitro group with hydrogen | -106.4 | -102.4 |
| CCNC(=O)OCS + chlorine, ClCl -> CCNC(=O)OC(S)Cl + hydrogen chloride, Cl | chlorination of a saturated carbon | -25.6 | -25.3 |
| CCNC(=O)OCS + methane, C -> ethane, CC + CNC(=O)OCS | exchange of groups with methane | 4.8 | 3.3 |
| C#CCC(O)CC=C + chlorine, ClCl -> C#CCC(O)(Cl)CC=C + hydrogen chloride, Cl | chlorination of a saturated carbon | -34.0 | -32.9 |
| C#CCC(O)CC=C + 1,3-butadiene, C=CC=C -> C#CCC(O)CC1CC=CCC1 | Diels-Alder reaction with 1,3-butadiene | -38.1 | -23.2 |
| OCc1cnno1 + methane, C -> methanol, CO + Cc1cnno1 | exchange of groups with methane | 2.0 | 0.3 |
| OCc1cnno1 + chlorine, ClCl -> OCc1onnc1Cl + hydrogen chloride, Cl | chlorination of the aromatic ring | -24.3 | -23.6 |
| ON1CCC(F)C1 + chlorine, ClCl -> ON1CCC(F)(Cl)C1 + hydrogen chloride, Cl | chlorination of a saturated carbon | -30.5 | -29.6 |
| ON1CCC(F)C1 + chlorine, ClCl -> ON1CC(F)CC1Cl + hydrogen chloride, Cl | chlorination of a saturated carbon | -31.8 | -30.9 |